Geometry (computed, gas phase, Å, at the energy minimum):

**CO[C@H]1SC[C@H]2N[C@H](C(=O)[C@@H]3CCN(C(F)(F)F)CN3)[C@@H](N)[C@]21Cl, C13H20ClF3N4O2S**

44
CO[C@H]1SC[C@H]2N[C@H](C(=O)[C@@H]3CCN(C(F)(F)F)CN3)[C@@H](N)[C@]21Cl C13H20ClF3N4O2S
C -1.300 -1.714 -4.190
C -0.934 -1.535 0.770
H 4.497 3.201 0.295
F -1.561 -0.605 -4.884
O 2.525 2.573 0.277
H -1.417 0.416 -2.776
H 0.421 2.609 0.074
C 1.258 0.330 2.902
N -0.182 1.977 0.585
H -2.334 -3.577 -0.200
H 0.779 1.644 4.566
H -1.406 0.320 1.693
C -0.508 -0.269 1.495
C -2.507 -2.720 -0.848
F -1.808 -2.750 -4.854
C -1.660 -2.849 -2.102
H -1.980 -3.705 -2.687
H 3.387 4.039 -0.815
C -1.355 -0.466 -2.146
H 2.050 -0.099 3.514
H -1.048 1.870 0.069
N -2.129 -0.245 -0.946
H 3.655 1.607 1.665
O -0.364 -2.589 0.941
H -0.146 1.970 3.076
H -0.604 -2.983 -1.836
H 3.314 4.374 0.931
H -0.308 -0.624 -1.861
H -2.986 -1.246 0.641
C 1.746 0.641 1.483
C 0.437 0.661 0.657
S 2.086 2.866 2.970
H -3.558 -2.706 -1.137
H -3.070 0.014 -1.216
C -2.194 -1.434 -0.090
C 2.615 1.891 1.495
C 3.489 3.605 0.175
C 0.817 1.673 3.481
H 0.540 -1.547 2.647
N 0.163 -0.610 2.748
Cl 2.715 -0.748 0.880
H 0.660 0.237 -0.323
F 0.045 -1.866 -4.218
N -1.840 -1.630 -2.902

Rotational constants (GHz): 0.379, 0.115, 0.103

**CO[C@H]1SC[C@H]2N[C@@H](C(=O)[C@@H]3CCN(C(F)(F)F)CN3)[C@@H](N)[C@]21Cl, C13H20ClF3N4O2S**

44
CO[C@H]1SC[C@H]2N[C@@H](C(=O)[C@@H]3CCN(C(F)(F)F)CN3)[C@@H](N)[C@]21Cl C13H20ClF3N4O2S
H 1.164 0.370 0.982
N 0.338 -0.053 -1.851
C -1.650 -0.050 0.280
H 5.588 1.125 1.083
C -4.672 -2.480 1.876
H 2.318 -2.242 -1.169
H 2.093 1.670 1.294
C -0.007 1.265 -1.288
O 3.961 1.990 0.131
F -5.640 -2.901 1.061
N -3.894 -1.492 1.268
S 3.878 -0.728 -0.169
H -2.092 -1.691 2.355
H 1.525 -1.280 0.071
H -2.845 1.007 1.526
F -3.979 -3.590 2.237
H -3.325 -0.653 3.098
H 5.389 2.884 1.246
O -1.813 2.279 -0.141
C -1.199 1.256 -0.341
C 2.238 -1.242 -0.749
N 1.239 1.367 0.847
F -5.239 -2.020 2.992
H -4.086 -2.325 -0.636
C 3.756 0.996 -0.827
C 1.259 1.753 -0.549
C -2.666 -0.706 -0.670
H -0.245 1.982 -2.074
C 5.310 2.045 0.563
C -3.304 -1.913 -0.004
H 1.322 2.837 -0.588
H -2.176 -1.014 -1.593
H -3.442 0.024 -0.908
H 4.516 1.084 -1.606
C -2.857 -0.930 2.159
Cl 2.482 2.150 -2.921
C 1.792 -0.231 -1.814
N -2.214 0.217 1.591
H 5.979 2.198 -0.287
C 2.368 1.134 -1.437
H -2.547 -2.693 0.159
H 2.171 -0.551 -2.783
H 0.005 -0.119 -2.801
H -0.798 -0.726 0.389

Rotational constants (GHz): 0.460, 0.088, 0.084

**CO[C@H]1SC[C@@H]2N[C@H](C(=O)[C@H]3CCN(C(F)(F)F)CN3)[C@H](N)[C@@]12Cl, C13H20ClF3N4O2S**

44
CO[C@H]1SC[C@@H]2N[C@H](C(=O)[C@H]3CCN(C(F)(F)F)CN3)[C@H](N)[C@@]12Cl C13H20ClF3N4O2S
F -5.373 1.756 -3.553
H -3.745 2.349 -1.976
H 0.894 -2.099 -0.147
C -2.925 -0.767 -2.920
H 4.035 -1.586 1.764
H -3.281 0.920 -0.187
H 5.817 0.718 2.346
S 3.740 -0.364 3.827
H -0.394 -0.228 2.775
H -2.233 1.816 -2.743
C 1.416 -0.226 0.448
C -3.064 1.513 -2.095
H 2.007 1.058 4.733
N 0.103 0.577 2.400
N 1.212 -1.235 -0.571
H 0.006 1.454 0.489
H 5.977 -0.475 1.031
C -1.638 -0.018 -0.932
N -2.517 1.150 -0.813
Cl 1.423 -2.226 2.296
H -0.778 0.285 -1.535
O -1.734 -1.080 1.205
C -2.329 -1.201 -1.589
C 2.057 -0.628 1.785
F -5.258 -0.271 -4.287
C -4.539 0.753 -3.830
C 1.516 0.463 2.701
H 2.009 1.379 2.356
C 0.067 0.461 0.937
H 2.085 -1.439 -1.040
O 4.107 0.397 1.222
F -3.781 1.175 -4.874
H -1.614 -2.007 -1.756
H 5.840 1.259 0.650
H 2.053 0.548 0.025
H -3.114 -1.571 -0.930
C 3.562 -0.630 1.999
H -3.511 -1.570 -3.356
C 5.518 0.473 1.325
C -1.149 -0.312 0.474
H 1.449 -0.627 4.570
N -3.802 0.389 -2.700
C 2.008 0.177 4.098
H -2.121 -0.509 -3.622

Rotational constants (GHz): 0.592, 0.076, 0.074